Bond strengths (computed, gas phase, 298.15 K, ±2 kJ/mol)

C=CC1CCN(F)C(=O)C1

bond: radicals formed; bond dissociation enthalpy (kJ/mol)
- C-C: vinyl radical, [CH]=C + O=C1C[CH]CCN1F; 418
- F-N: C=CC1CC[N]C(=O)C1 + fluorine atom, [F]; 300
- C-H: [CH]=CC1CCN(F)C(=O)C1 + hydrogen atom, [H]; 465
- C-H: C=[C]C1CCN(F)C(=O)C1 + hydrogen atom, [H]; 451
- C-H: C=C[C]1CCN(F)C(=O)C1 + hydrogen atom, [H]; 353
- C-H: C=CC1[CH]CN(F)C(=O)C1 + hydrogen atom, [H]; 423
- C-H: C=CC1C[CH]N(F)C(=O)C1 + hydrogen atom, [H]; 396
- C-H: C=CC1[CH]C(=O)N(F)CC1 + hydrogen atom, [H]; 400

C=CC1CCN(N(C)C)C(=O)C1

- C-C: vinyl radical, [CH]=C + CN(C)N1CC[CH]CC1=O; 419
- N-N: C=CC1CC[N]C(=O)C1 + C[N]C; 287
- C-N: C=CC1CCN([N]C)C(=O)C1 + methyl radical, [CH3]; 294
- C-H: [CH]=CC1CCN(N(C)C)C(=O)C1 + hydrogen atom, [H]; 466
- C-H: C=[C]C1CCN(N(C)C)C(=O)C1 + hydrogen atom, [H]; 453
- C-H: C=C[C]1CCN(N(C)C)C(=O)C1 + hydrogen atom, [H]; 352
- C-H: C=CC1[CH]CN(N(C)C)C(=O)C1 + hydrogen atom, [H]; 419
- C-H: C=CC1C[CH]N(N(C)C)C(=O)C1 + hydrogen atom, [H]; 383
- C-H: [CH2]N(C)N1CCC(C=C)CC1=O + hydrogen atom, [H]; 400
- C-H: C=CC1[CH]C(=O)N(N(C)C)CC1 + hydrogen atom, [H]; 396

C=CC1CCN(N)C(=O)C1

- C-C: vinyl radical, [CH]=C + NN1CC[CH]CC1=O; 417
- N-N: C=CC1CC[N]C(=O)C1 + amino radical, [NH2]; 315
- C-H: [CH]=CC1CCN(N)C(=O)C1 + hydrogen atom, [H]; 465
- C-H: C=[C]C1CCN(N)C(=O)C1 + hydrogen atom, [H]; 453
- C-H: C=C[C]1CCN(N)C(=O)C1 + hydrogen atom, [H]; 350
- C-H: C=CC1[CH]CN(N)C(=O)C1 + hydrogen atom, [H]; 420
- C-H: C=CC1C[CH]N(N)C(=O)C1 + hydrogen atom, [H]; 384
- N-H: C=CC1CCN([NH])C(=O)C1 + hydrogen atom, [H]; 347
- C-H: C=CC1[CH]C(=O)N(N)CC1 + hydrogen atom, [H]; 395

C=CC1CCN(NC(C)=O)C(=O)C1

- C-C: vinyl radical, [CH]=C + CC(=O)NN1CC[CH]CC1=O; 419
- N-N: C=CC1CC[N]C(=O)C1 + CC([NH])=O; 343
- C-N: C=CC1CCN([NH])C(=O)C1 + acetyl radical, C[C]=O; 317
- C-C: C=CC1CCN(N[C]=O)C(=O)C1 + methyl radical, [CH3]; 375
- C-H: [CH]=CC1CCN(NC(C)=O)C(=O)C1 + hydrogen atom, [H]; 465
- C-H: C=[C]C1CCN(NC(C)=O)C(=O)C1 + hydrogen atom, [H]; 453
- C-H: C=C[C]1CCN(NC(C)=O)C(=O)C1 + hydrogen atom, [H]; 352
- C-H: C=CC1[CH]CN(NC(C)=O)C(=O)C1 + hydrogen atom, [H]; 419
- C-H: C=CC1C[CH]N(NC(C)=O)C(=O)C1 + hydrogen atom, [H]; 389
- N-H: C=CC1CCN([N]C(C)=O)C(=O)C1 + hydrogen atom, [H]; 397
- C-H: [CH2]C(=O)NN1CCC(C=C)CC1=O + hydrogen atom, [H]; 413
- C-H: C=CC1[CH]C(=O)N(NC(C)=O)CC1 + hydrogen atom, [H]; 396

C=CC1CCN(OC(C)=O)C(=O)C1

- C-C: vinyl radical, [CH]=C + CC(=O)ON1CC[CH]CC1=O; 419
- N-O: C=CC1CC[N]C(=O)C1 + CC([O])=O; 254
- C-O: C=CC1CCN([O])C(=O)C1 + acetyl radical, C[C]=O; 304
- C-C: C=CC1CCN(O[C]=O)C(=O)C1 + methyl radical, [CH3]; 400
- C-H: [CH]=CC1CCN(OC(C)=O)C(=O)C1 + hydrogen atom, [H]; 466
- C-H: C=[C]C1CCN(OC(C)=O)C(=O)C1 + hydrogen atom, [H]; 452
- C-H: C=C[C]1CCN(OC(C)=O)C(=O)C1 + hydrogen atom, [H]; 353
- C-H: C=CC1[CH]CN(OC(C)=O)C(=O)C1 + hydrogen atom, [H]; 422
- C-H: C=CC1C[CH]N(OC(C)=O)C(=O)C1 + hydrogen atom, [H]; 391
- C-H: [CH2]C(=O)ON1CCC(C=C)CC1=O + hydrogen atom, [H]; 416
- C-H: C=CC1[CH]C(=O)N(OC(C)=O)CC1 + hydrogen atom, [H]; 399

C=CC1CCN(S(C)(=O)=O)C(=O)C1

- C-C: vinyl radical, [CH]=C + CS(=O)(=O)N1CC[CH]CC1=O; 412
- N-S: C=CC1CC[N]C(=O)C1 + C[S](=O)=O; 314
- C-S: C=CC1CCN([S](=O)=O)C(=O)C1 + methyl radical, [CH3]; 319
- C-H: [CH]=CC1CCN(S(C)(=O)=O)C(=O)C1 + hydrogen atom, [H]; 465
- C-H: C=[C]C1CCN(S(C)(=O)=O)C(=O)C1 + hydrogen atom, [H]; 454
- C-H: C=C[C]1CCN(S(C)(=O)=O)C(=O)C1 + hydrogen atom, [H]; 349
- C-H: C=CC1[CH]CN(S(C)(=O)=O)C(=O)C1 + hydrogen atom, [H]; 419
- C-H: C=CC1C[CH]N(S(C)(=O)=O)C(=O)C1 + hydrogen atom, [H]; 392
- C-H: [CH2]S(=O)(=O)N1CCC(C=C)CC1=O + hydrogen atom, [H]; 436
- C-H: C=CC1[CH]C(=O)N(S(C)(=O)=O)CC1 + hydrogen atom, [H]; 392

C=CC1CCN(S)C(=O)C1

- C-C: vinyl radical, [CH]=C + O=C1C[CH]CCN1S; 418
- N-S: C=CC1CC[N]C(=O)C1 + sulfanyl radical, [SH]; 287
- C-H: [CH]=CC1CCN(S)C(=O)C1 + hydrogen atom, [H]; 466
- C-H: C=[C]C1CCN(S)C(=O)C1 + hydrogen atom, [H]; 451
- C-H: C=C[C]1CCN(S)C(=O)C1 + hydrogen atom, [H]; 351
- C-H: C=CC1[CH]CN(S)C(=O)C1 + hydrogen atom, [H]; 421
- C-H: C=CC1C[CH]N(S)C(=O)C1 + hydrogen atom, [H]; 384
- S-H: C=CC1CCN([S])C(=O)C1 + hydrogen atom, [H]; 317
- C-H: C=CC1[CH]C(=O)N(S)CC1 + hydrogen atom, [H]; 393

C=CC1CCN(SC)C(=O)C1

- C-C: vinyl radical, [CH]=C + CSN1CC[CH]CC1=O; 418
- N-S: C=CC1CC[N]C(=O)C1 + C[S]; 294
- C-S: C=CC1CCN([S])C(=O)C1 + methyl radical, [CH3]; 275
- C-H: [CH]=CC1CCN(SC)C(=O)C1 + hydrogen atom, [H]; 464
- C-H: C=[C]C1CCN(SC)C(=O)C1 + hydrogen atom, [H]; 453
- C-H: C=C[C]1CCN(SC)C(=O)C1 + hydrogen atom, [H]; 349
- C-H: C=CC1[CH]CN(SC)C(=O)C1 + hydrogen atom, [H]; 420
- C-H: C=CC1C[CH]N(SC)C(=O)C1 + hydrogen atom, [H]; 387
- C-H: [CH2]SN1CCC(C=C)CC1=O + hydrogen atom, [H]; 398
- C-H: C=CC1[CH]C(=O)N(SC)CC1 + hydrogen atom, [H]; 393